## Computed reaction enthalpies from bond strengths (isolated molecules, 298.15 K, bond dissociation enthalpies in kJ/mol, ±3 kJ/mol)

C=CC(CN)SC=Cc1ccc([N+](=O)[O-])cc1 + chloromethane, CCl -> ethylamine, CCN + C=CC(Cl)SC=Cc1ccc([N+](=O)[O-])cc1
Broken: C-C in C=CC(CN)SC=Cc1ccc([N+](=O)[O-])cc1 279, C-Cl in chloromethane, CCl 350
Formed: C-C in ethylamine, CCN 345, C-Cl in C=CC(Cl)SC=Cc1ccc([N+](=O)[O-])cc1 274
ΔH = 629 - 619 = 10 kJ/mol